Calculated enthalpies of isomers of C14H17Cl2NO2 (gas phase, 298.15 K, machine-learned potential, ±0.3 kcal/mol)

isomer: enthalpy above the lowest of these (kcal/mol)
CO[C@H]1C[C@](C)(Cl)c2nc([C@@H](C)CCl)c(C=O)cc21: 0.0
CO[C@H]1C[C@](C)(Cl)c2nc([C@H](C)CCl)c(C=O)cc21: 0.5
CO[C@H]1C[C@@](C)(Cl)c2nc([C@H](C)CCl)c(C=O)cc21: 1.5
CO[C@H]1C[C@@](C)(Cl)c2nc([C@@H](C)CCl)c(C=O)cc21: 2.1